**Tautomers (calculated, isolated molecules, 298.15 K, machine-learned potential, ±1.7 kJ/mol)**

tautomer A: tautomer B, ΔH (A to B) (kJ/mol), ΔG (A to B) (kJ/mol)
CC(O)=CC(O)C=CO: CC(=O)CC(O)CC=O, -75, -78
CC(=O)CC(O)C=CO: CC(=O)CC(O)CC=O, -26, -27
C=C(O)CC(O)CC=O: CC(=O)CC(O)CC=O, -45, -49
CC(O)=CC(O)CC=O: CC(=O)CC(O)CC=O, -53, -53